## Bond dissociation enthalpy by substituent, computed (isolated molecules, 298.15 K, ±0.02 eV)

| substituent | molecule | product | bond dissociation enthalpy (eV) |
| --- | --- | --- | --- |
| hydroxy | O=C(O)c1ccccc1O | O=C(O)c1cc[c]cc1O + [H] | 4.877 |
| tert-butyl | CC(C)(C)c1ccccc1C(=O)O | CC(C)(C)c1c[c]ccc1C(=O)O + [H] | 4.878 |
| methyl | Cc1ccccc1C(=O)O | Cc1c[c]ccc1C(=O)O + [H] | 4.883 |
| vinyl | C=Cc1ccccc1C(=O)O | C=Cc1c[c]ccc1C(=O)O + [H] | 4.886 |
| acetoxy | CC(=O)Oc1ccccc1C(=O)O | CC(=O)Oc1c[c]ccc1C(=O)O + [H] | 4.900 |
| methylthio | CSc1ccccc1C(=O)O | CSc1c[c]ccc1C(=O)O + [H] | 4.902 |
| fluoro | O=C(O)c1ccccc1F | O=C(O)c1cc[c]cc1F + [H] | 4.906 |
| trifluoromethyl | O=C(O)c1ccccc1C(F)(F)F | O=C(O)c1cc[c]cc1C(F)(F)F + [H] | 4.923 |